# Bond lengths and angles of CC[C@H](N)CNC(C)=O, calculated (isolated molecules, atoms numbered as in the SMILES, hydrogens last)

| bond | length (Å) |
| --- | --- |
| C1-C2 | 1.522 |
| C2-C3 | 1.522 |
| C3-N4 | 1.467 |
| C3-C5 | 1.525 |
| C5-N6 | 1.445 |
| N6-C7 | 1.357 |
| C7-C8 | 1.509 |
| C7=O9 | 1.221 |
| C1-H10 | 1.089 |
| C1-H11 | 1.089 |
| C1-H12 | 1.091 |
| C2-H13 | 1.092 |
| C2-H14 | 1.094 |
| C3-H15 | 1.098 |
| N4-H16 | 1.012 |
| N4-H17 | 1.012 |
| C5-H18 | 1.087 |
| C5-H19 | 1.093 |
| N6-H20 | 1.005 |
| C8-H21 | 1.088 |
| C8-H22 | 1.088 |
| C8-H23 | 1.088 |

| angle | value (degrees) |
| --- | --- |
| C1-C2-C3 | 113.6 |
| C2-C3-N4 | 108.9 |
| C2-C3-C5 | 113.1 |
| N4-C3-C5 | 107.4 |
| C3-C5-N6 | 111.4 |
| C5-N6-C7 | 122.4 |
| N6-C7-C8 | 115.4 |
| N6-C7-O9 | 123.1 |
| C8-C7-O9 | 121.5 |